One bond to hydrogen stretched or pressed, calculated positions (Å) and forces (eV/Å, ±0.009). Atoms in the order of the SMILES, hydrogens last

| molecule | bond | relaxed length (Å) | length (Å) | force on H, away from its neighbour (eV/Å) | energy above the relaxed shape (eV) |
| --- | --- | --- | --- | --- | --- |
| COc1ccc(CC(=O)[C@@H](O)C(F)(F)F)cc1 | C5–H22 | 1.083 | 1.408 | -4.723 | 1.034 |
| CC(C)(C)[C@@H](CO)Cc1ccc(F)cc1 | C6–H27 | 1.090 | 1.419 | -4.295 | 0.960 |
| Nc1ccc(/C=C/[C@@H]2C[C@H]2C(=O)O)cc1 | C6–H20 | 1.086 | 0.999 | 3.819 | 0.153 |

COc1ccc(CC(=O)[C@@H](O)C(F)(F)F)cc1

atom x y z Fx Fy Fz
C1 -4.521 0.029 -1.030 0.002 0.042 0.009
O2 -3.673 -1.031 -0.631 0.050 -0.046 0.009
C3 -2.336 -0.809 -0.700 0.010 0.097 -0.026
C4 -1.523 -1.871 -0.296 0.148 -0.366 0.124
C5 -0.148 -1.742 -0.331 2.274 -3.071 1.162
C6 0.453 -0.555 -0.767 0.313 -0.269 0.100
C7 1.957 -0.428 -0.765 0.030 0.032 -0.023
C8 2.487 -0.490 0.644 0.002 -0.042 0.027
O9 3.205 -1.383 1.037 -0.011 0.042 -0.015
C10 2.056 0.569 1.673 0.037 0.010 0.026
O11 2.501 0.212 2.940 0.018 -0.014 -0.025
C12 2.618 1.944 1.318 0.005 -0.036 -0.016
F13 3.934 1.898 1.101 -0.002 0.002 0.009
F14 2.044 2.424 0.201 -0.010 0.002 -0.001
F15 2.391 2.819 2.288 -0.001 0.016 0.006
C16 -0.365 0.494 -1.161 -0.136 -0.054 0.013
C17 -1.756 0.378 -1.135 0.028 0.029 -0.008
H18 -4.370 0.910 -0.403 -0.005 -0.016 -0.013
H19 -4.357 0.293 -2.076 0.002 -0.004 0.004
H20 -5.534 -0.336 -0.902 -0.008 -0.005 0.001
H21 -1.993 -2.785 0.038 -0.008 0.030 -0.010
H22 0.660 -2.820 0.078 -2.686 3.636 -1.370
H23 2.428 -1.242 -1.315 -0.026 0.000 0.004
H24 2.250 0.518 -1.219 0.000 -0.007 0.002
H25 0.968 0.663 1.656 -0.020 -0.002 -0.004
H26 3.095 -0.542 2.802 -0.025 0.015 0.002
H27 0.077 1.422 -1.496 0.021 -0.015 0.013
H28 -2.361 1.213 -1.453 -0.002 -0.006 0.000

CC(C)(C)[C@@H](CO)Cc1ccc(F)cc1

atom x y z Fx Fy Fz
C1 0.873 -0.544 2.715 -0.033 -0.004 -0.027
C2 -0.490 -0.464 2.023 -0.033 0.014 0.051
C3 -1.101 -1.867 1.973 0.011 0.000 -0.002
C4 -1.413 0.417 2.866 -0.009 -0.068 0.097
C5 -0.395 0.085 0.572 -0.256 0.165 0.206
C6 -0.315 1.600 0.451 -2.294 1.523 1.745
O7 0.911 2.065 1.014 -0.523 -0.139 -0.083
C8 0.739 -0.567 -0.238 0.053 0.076 -0.019
C9 0.649 -0.268 -1.710 0.010 0.003 -0.023
C10 -0.327 -0.877 -2.500 0.005 0.011 -0.037
C11 -0.442 -0.592 -3.856 0.010 -0.009 0.026
C12 0.441 0.316 -4.413 -0.015 0.007 -0.020
F13 0.338 0.598 -5.725 0.005 -0.004 0.017
C14 1.423 0.940 -3.669 -0.017 -0.021 0.018
C15 1.518 0.640 -2.314 -0.012 0.003 0.001
H16 0.737 -0.884 3.742 0.000 0.002 0.014
H17 1.531 -1.257 2.219 0.023 -0.016 -0.008
H18 1.364 0.425 2.730 0.008 0.009 0.009
H19 -2.109 -1.837 1.555 0.001 -0.001 -0.002
H20 -1.167 -2.284 2.979 0.002 0.004 -0.002
H21 -0.503 -2.552 1.372 -0.003 -0.006 0.000
H22 -2.384 0.552 2.384 0.021 0.003 0.013
H23 -1.585 -0.053 3.836 0.010 -0.029 -0.012
H24 -0.975 1.398 3.045 -0.009 -0.018 0.004
H25 -1.343 -0.178 0.085 0.010 0.016 0.002
H26 -0.365 1.865 -0.608 -0.236 0.199 0.178
H27 -1.420 2.203 1.105 3.288 -1.770 -2.128
H28 0.974 3.006 0.850 -0.014 0.036 -0.028
H29 1.695 -0.212 0.144 0.000 -0.013 -0.008
H30 0.712 -1.648 -0.092 -0.021 0.013 0.020
H31 -1.008 -1.589 -2.051 -0.009 -0.008 0.008
H32 -1.191 -1.062 -4.475 0.003 0.002 0.002
H33 2.092 1.641 -4.146 0.019 0.016 -0.009
H34 2.278 1.121 -1.712 0.006 0.003 -0.004

Nc1ccc(/C=C/[C@@H]2C[C@H]2C(=O)O)cc1

atom x y z Fx Fy Fz
N1 -4.813 2.739 -0.135 -0.005 0.000 0.027
C2 -3.699 1.898 -0.180 -0.002 0.001 -0.022
C3 -2.771 1.891 0.865 0.025 -0.008 0.021
C4 -1.636 1.102 0.799 -0.040 0.011 -0.014
C5 -1.378 0.290 -0.312 0.010 0.046 0.064
C6 -0.195 -0.562 -0.433 -0.012 2.200 2.884
C7 0.858 -0.604 0.393 -0.027 0.067 0.071
C8 1.998 -1.512 0.194 0.000 -0.010 -0.024
C9 2.761 -2.036 1.364 -0.016 0.045 0.034
C10 3.402 -0.991 0.489 0.011 -0.021 -0.026
C11 4.462 -1.447 -0.428 -0.012 0.024 0.026
O12 4.542 -2.550 -0.908 0.006 -0.005 -0.009
O13 5.358 -0.473 -0.691 0.000 -0.023 -0.004
C14 -2.315 0.303 -1.349 0.018 0.011 0.050
C15 -3.455 1.093 -1.292 -0.017 -0.005 -0.020
H16 -5.585 2.432 -0.702 -0.004 0.001 -0.003
H17 -5.115 2.974 0.796 0.007 -0.001 -0.021
H18 -2.946 2.509 1.737 -0.002 0.009 0.000
H19 -0.947 1.113 1.632 0.004 -0.004 -0.001
H20 -0.187 -1.169 -1.227 0.023 -2.316 -3.036
H21 0.906 0.046 1.260 0.013 0.005 0.026
H22 1.945 -2.170 -0.663 0.006 -0.003 0.002
H23 3.166 -3.032 1.287 0.011 -0.023 -0.002
H24 2.454 -1.715 2.349 0.003 -0.014 -0.017
H25 3.491 0.017 0.860 -0.002 0.011 0.003
H26 6.001 -0.861 -1.298 -0.003 0.010 0.001
H27 -2.146 -0.318 -2.218 -0.004 -0.007 -0.026
H28 -4.158 1.088 -2.115 0.009 0.000 0.017